Conformers of CS[C@@H]1CCS[C@@]1(NC(C)=O)OCc1ccsc1, calculated (gas phase, atoms numbered as in the SMILES, hydrogens last, from a machine-learned potential, ±0.4 kJ/mol)

conformer: shape, relative energy (kJ/mol)
1: C1-S2-C3-C4 -99°; S6-C7-N8-C9 -166°; C7-N8-C9-C10 165°; S6-C7-O12-C13 -61°; C7-O12-C13-C14 -156°, 0.00
2: C1-S2-C3-C4 -95°; S6-C7-N8-C9 -166°; C7-N8-C9-C10 165°; S6-C7-O12-C13 -69°; C7-O12-C13-C14 164°, 2.46
3: C1-S2-C3-C4 -162°; S6-C7-N8-C9 164°; C7-N8-C9-C10 162°; S6-C7-O12-C13 -63°; C7-O12-C13-C14 -172°, 4.72
4: C1-S2-C3-C4 -105°; S6-C7-N8-C9 -162°; C7-N8-C9-C10 165°; S6-C7-O12-C13 -53°; C7-O12-C13-C14 106°, 9.13
5: C1-S2-C3-C4 -86°; S6-C7-N8-C9 63°; C7-N8-C9-C10 -179°; S6-C7-O12-C13 -20°; C7-O12-C13-C14 -156°, 12.90